**Geometry and vibrations (computed, gas phase, Å, at the energy minimum)**

CC(=O)c1c[nH]c(N)n1, C5H7N3O:

16
CC(=O)c1c[nH]c(N)n1
C 1.80 0.39 0.58
N -2.59 -0.66 -1.23
C -0.47 -0.19 1.55
H 2.07 1.37 -1.29
H 2.44 -0.34 -1.32
C 2.53 0.57 -0.72
H 3.57 0.80 -0.52
H -2.52 -0.78 1.47
O 2.34 0.51 1.66
N -1.69 -0.46 0.99
H -0.29 -0.19 2.61
C -1.54 -0.37 -0.36
C 0.37 0.05 0.50
N -0.32 -0.06 -0.70
H -3.42 -0.12 -1.05
H -2.29 -0.52 -2.18

Vibrational wavenumbers, cm⁻¹: 69, 116, 149, 161, 220, 311, 365, 380, 502, 523, 558, 632, 661, 705, 743, 789, 801, 949, 997, 1013, 1046, 1099, 1135, 1169, 1282, 1351, 1392, 1400, 1468, 1476, 1502, 1596, 1613, 1669, 1741, 3053, 3125, 3168, 3296, 3544, 3642, 3673
Zero-point energy: 329.5 kJ/mol
Entropy at 298.15 K (vibrations below 60 cm^-1 counted as 60): 382.8 J/(mol K)
Rotational constants (GHz): 4.001, 1.100, 0.869

CC(C)C[C@@H](N)S, C5H13NS:

20
CC(C)C[C@@H](N)S
C 0.16 1.17 1.49
C -1.28 -0.66 -0.51
H -2.36 -2.54 0.49
H 2.86 1.05 1.03
H -2.87 -1.19 -1.67
N -1.93 -0.83 -1.78
H -1.89 -0.00 0.10
H -1.42 -1.50 -2.35
H -0.05 0.87 -1.28
H 2.81 0.19 -0.51
S -1.06 -2.22 0.47
H -0.13 2.09 0.98
H 0.78 1.45 2.34
H -0.75 0.70 1.88
C 2.25 0.86 0.15
C 0.91 0.25 0.54
H 2.10 1.80 -0.37
C 0.10 -0.06 -0.72
H 0.67 -0.73 -1.36
H 1.10 -0.69 1.07

Vibrational wavenumbers, cm⁻¹: 60, 107, 158, 233, 235, 248, 283, 296, 340, 378, 406, 456, 486, 638, 833, 848, 879, 917, 933, 967, 981, 1027, 1098, 1130, 1179, 1205, 1222, 1255, 1297, 1341, 1375, 1391, 1407, 1423, 1430, 1481, 1496, 1502, 1511, 1521, 1665, 2701, 3016, 3026, 3027, 3034, 3066, 3098, 3100, 3104, 3112, 3115, 3498, 3587
Zero-point energy: 467.3 kJ/mol
Entropy at 298.15 K (vibrations below 60 cm^-1 counted as 60): 394.5 J/(mol K)
Rotational constants (GHz): 3.096, 1.236, 1.094

CC(=O)CCC(=O)/N=C/c1ccc([N+](=O)[O-])cc1, C12H12N2O4:

30
CC(=O)CCC(=O)/N=C/c1ccc([N+](=O)[O-])cc1
C 1.08 -1.29 3.70
H 1.87 -1.84 4.18
O -0.66 1.61 -2.28
C -0.47 1.38 -3.46
H 1.75 0.45 -2.08
O 1.24 -1.27 6.40
H -1.86 2.85 -4.13
C -1.29 2.03 -4.54
H 2.00 -1.00 -3.04
H 0.09 -0.36 -4.54
H -1.97 1.28 -4.95
C -0.11 -0.54 1.74
N 0.52 -1.08 -0.51
C 0.22 -1.02 -1.89
N 0.31 -0.62 5.93
H -1.81 0.72 2.08
C -1.01 0.16 2.54
H -1.56 0.67 4.57
C 0.58 0.38 -3.90
H 1.31 0.90 -4.53
O -0.74 -1.58 -2.37
H -0.65 2.37 -5.36
O -0.50 0.01 6.60
H 1.62 -1.79 1.68
H -1.14 0.06 -0.10
C -0.88 0.14 3.92
C 0.16 -0.59 4.47
C -0.29 -0.50 0.28
C 0.93 -1.26 2.32
C 1.25 -0.28 -2.71

Vibrational wavenumbers, cm⁻¹: 20, 23, 42, 51, 52, 73, 98, 101, 115, 161, 187, 228, 238, 286, 322, 340, 382, 419, 442, 460, 477, 521, 537, 592, 615, 637, 661, 691, 698, 763, 780, 816, 846, 855, 877, 880, 923, 952, 986, 1000, 1005, 1011, 1033, 1038, 1079, 1117, 1131, 1161, 1190, 1200, 1218, 1253, 1259, 1321, 1346, 1378, 1384, 1391, 1406, 1413, 1447, 1449, 1467, 1474, 1487, 1533, 1586, 1650, 1652, 1694, 1764, 1768, 3045, 3051, 3065, 3081, 3095, 3118, 3123, 3165, 3190, 3210, 3237, 3238
Zero-point energy: 598.5 kJ/mol
Entropy at 298.15 K (vibrations below 60 cm^-1 counted as 60): 567.8 J/(mol K)
Rotational constants (GHz): 1.324, 0.140, 0.132

CC(=O)CCC(=O)/N=C\c1ccc([N+](=O)[O-])cc1, C12H12N2O4:

30
CC(=O)CCC(=O)/N=C\c1ccc([N+](=O)[O-])cc1
C 2.49 0.25 -1.63
H 3.11 -1.40 -2.84
H 3.87 0.16 -3.27
H 2.19 -0.14 -3.69
O 2.18 -0.45 -0.69
C 2.96 -0.33 -2.94
C -1.74 0.38 1.02
C -1.76 1.80 0.59
H -3.65 0.63 1.97
H 1.57 1.79 0.44
H 0.19 -0.19 0.21
H 0.06 -2.50 1.03
C -2.92 -1.37 2.21
H 3.43 2.09 -1.24
C -0.75 -1.81 1.22
O -2.93 -3.94 3.03
N -1.92 -3.60 2.42
C -0.69 -0.50 0.76
O -0.21 1.29 -2.04
H 2.24 2.17 -2.53
C -2.84 -0.06 1.76
H -2.55 2.39 1.05
C 2.44 1.76 -1.54
H -3.77 -1.73 2.78
C 0.01 1.88 -1.00
O -0.97 -4.33 2.17
H 1.45 3.32 -0.41
C 1.40 2.24 -0.54
N -1.01 2.41 -0.22
C -1.86 -2.22 1.93

Vibrational wavenumbers, cm⁻¹: 14, 34, 41, 53, 64, 84, 106, 121, 150, 166, 201, 240, 279, 287, 320, 345, 382, 416, 468, 477, 491, 523, 539, 585, 632, 633, 651, 694, 718, 760, 779, 789, 833, 852, 873, 877, 901, 960, 973, 993, 1001, 1011, 1029, 1039, 1082, 1129, 1133, 1145, 1198, 1210, 1220, 1226, 1259, 1328, 1352, 1377, 1385, 1389, 1412, 1416, 1453, 1460, 1467, 1473, 1485, 1536, 1588, 1646, 1654, 1723, 1747, 1771, 3042, 3046, 3060, 3102, 3104, 3112, 3115, 3166, 3187, 3226, 3238, 3239
Zero-point energy: 599.9 kJ/mol
Entropy at 298.15 K (vibrations below 60 cm^-1 counted as 60): 558.1 J/(mol K)
Rotational constants (GHz): 0.717, 0.228, 0.182

CO/C=C/N(C)Cc1cccs1, C9H13NOS:

25
CO/C=C/N(C)Cc1cccs1
S -1.99 -0.05 -0.28
H 1.54 1.54 1.89
H -3.71 1.88 2.23
H 0.28 -2.36 -2.50
C -3.28 0.33 0.78
H 1.59 -1.91 0.83
C 1.45 -1.72 -0.22
H -1.38 2.94 1.61
H 1.32 -3.78 -2.71
H -4.15 -0.31 0.83
C 1.50 0.55 1.44
C -1.77 2.04 1.16
H 0.24 1.70 -1.44
H 0.55 2.63 0.02
H 2.02 -2.15 -2.79
O 1.51 -2.89 -0.93
C -3.03 1.47 1.49
H 1.13 -0.35 -1.79
H 2.45 0.05 1.63
C 0.27 1.65 -0.35
H 0.70 -0.02 1.92
C -1.09 1.33 0.21
N 1.32 0.70 0.01
C 1.28 -0.50 -0.73
C 1.27 -2.78 -2.31

Vibrational wavenumbers, cm⁻¹: 24, 42, 66, 100, 151, 186, 258, 260, 266, 298, 305, 335, 427, 464, 487, 527, 572, 605, 656, 691, 712, 763, 799, 839, 870, 894, 914, 926, 974, 989, 1062, 1082, 1096, 1153, 1163, 1183, 1187, 1213, 1240, 1269, 1276, 1343, 1360, 1375, 1388, 1405, 1456, 1477, 1478, 1482, 1493, 1502, 1518, 1521, 1573, 1709, 2973, 3007, 3042, 3069, 3079, 3092, 3126, 3153, 3192, 3201, 3222, 3230, 3253
Zero-point energy: 544.6 kJ/mol
Entropy at 298.15 K (vibrations below 60 cm^-1 counted as 60): 461.9 J/(mol K)
Rotational constants (GHz): 1.389, 0.512, 0.423

CO/C=C\N(C)Cc1cccs1, C9H13NOS:

25
CO/C=C\N(C)Cc1cccs1
N -0.90 -1.48 0.22
H 3.81 -0.45 -0.99
C -1.71 1.62 -1.08
H -2.08 3.79 -0.90
C -0.11 3.11 -0.33
H 0.39 4.02 -0.04
O 2.08 -1.14 -0.20
H -2.97 -1.40 0.08
H 3.37 0.29 0.57
H -2.30 -0.21 1.20
C 1.46 -1.49 0.97
C -0.68 -0.74 -1.02
H -0.18 -1.95 2.11
H 0.24 -1.09 -1.46
C 0.14 -1.62 1.13
C -1.39 2.97 -0.78
H 4.01 -1.37 0.52
C 3.39 -0.64 -0.00
C -2.20 -1.23 0.82
H -2.67 1.28 -1.45
H -2.35 -1.93 1.64
S 0.71 1.61 -0.27
C -0.67 0.76 -0.85
H -1.50 -0.99 -1.69
H 2.12 -1.72 1.81

Vibrational wavenumbers, cm⁻¹: 29, 54, 80, 100, 120, 156, 187, 212, 238, 256, 309, 373, 405, 444, 505, 547, 573, 638, 691, 710, 714, 762, 763, 825, 857, 872, 885, 913, 962, 1007, 1062, 1083, 1095, 1136, 1144, 1161, 1184, 1206, 1219, 1265, 1282, 1340, 1374, 1387, 1399, 1436, 1463, 1475, 1478, 1493, 1497, 1500, 1513, 1524, 1571, 1734, 2993, 3015, 3055, 3080, 3081, 3126, 3152, 3155, 3174, 3200, 3201, 3222, 3251
Zero-point energy: 543.8 kJ/mol
Entropy at 298.15 K (vibrations below 60 cm^-1 counted as 60): 467.6 J/(mol K)
Rotational constants (GHz): 1.117, 0.723, 0.492